Computed tautomeric equilibria (isolated molecules, 298.15 K, machine-learned potential, ±0.5 kcal/mol)

tautomer A	tautomer B	ΔH (A to B) (kcal/mol)	ΔG (A to B) (kcal/mol)
CS(=O)(=O)CNC(=O)NCCc1ccccc1	CS(=O)(=O)CNC(O)=NCCc1ccccc1	19.4	20.1
CS(=O)(=O)CNC(=O)NCCc1ccccc1	CS(=O)(=O)CN=C(O)NCCc1ccccc1	13.3	14.2
C=CC(OCC=CO)C(=O)O	C=CC(OCCC=O)=C(O)O	8.2	8.1
C=CC(OCC=CO)C(=O)O	C=CC(OCC=CO)=C(O)O	21.4	20.3
C=CC(OCC=CO)C(=O)O	C=CC(OCCC=O)C(=O)O	-4.2	-5.6
CN(CC(C)(C)C)C(=O)CS	CN(CC(C)(C)C)C(O)C=S	28.1	27.9
CN(CC(C)(C)C)C(=O)CS	CN(CC(C)(C)C)C(O)=CS	17.5	17.9
O=C1OCCC1c1cccs1	OC1=C(c2cccs2)CCO1	18.2	17.4